Conformers (computed, isolated molecules, atoms numbered as in the SMILES, hydrogens last, machine-learned potential, ±0.4 kJ/mol)

**CC(=O)O[C@H](CB(O)O)[C@H]1CO1**

conformer: shape | ΔE (kJ/mol)
- 1: C1-C2-O4-C5 -179°; C2-O4-C5-C6 -77°; O4-C5-C6-B7 125°; C5-C6-B7-O8 129°; C6-B7-O8-H19 178°; hydrogen bond O9-H···O3 1.89 Å | 0.0
- 2: C1-C2-O4-C5 -178°; C2-O4-C5-C6 -78°; O4-C5-C6-B7 128°; C5-C6-B7-O8 130°; C6-B7-O8-H19 -1°; hydrogen bond O9-H···O3 1.93 Å | 12.6
- 3: C1-C2-O4-C5 178°; C2-O4-C5-C6 66°; O4-C5-C6-B7 162°; C5-C6-B7-O8 -31°; C6-B7-O8-H19 -177° | 17.0

**CC(=O)O[C@H](CB(O)O)[C@@H]1CO1**

- 1: C1-C2-O4-C5 179°; C2-O4-C5-C6 -152°; O4-C5-C6-B7 168°; C5-C6-B7-O8 -161°; C6-B7-O8-H19 -178°; hydrogen bond O9-H···O12 1.82 Å | 0.0
- 2: C1-C2-O4-C5 179°; C2-O4-C5-C6 -152°; O4-C5-C6-B7 167°; C5-C6-B7-O8 -162°; C6-B7-O8-H19 1°; hydrogen bond O9-H···O12 1.84 Å | 12.4
- 3: C1-C2-O4-C5 176°; C2-O4-C5-C6 -153°; O4-C5-C6-B7 64°; C5-C6-B7-O8 -157°; C6-B7-O8-H19 2° | 13.5

**CCc1cccc(C(=O)CC(N)=O)c1**

- 1: C1-C2-C3-C4 -90°; C6-C7-C8-O9 14°; C7-C8-C10-C11 -89°; C8-C10-C11-N12 -61°; C10-C11-N12-H25 173° | 0.0
- 2: C1-C2-C3-C4 -94°; C6-C7-C8-O9 -15°; C7-C8-C10-C11 91°; C8-C10-C11-N12 61°; C10-C11-N12-H25 -12° | 0.5
- 3: C1-C2-C3-C4 -93°; C6-C7-C8-O9 -163°; C7-C8-C10-C11 -91°; C8-C10-C11-N12 -61°; C10-C11-N12-H25 172° | 0.8
- 4: C1-C2-C3-C4 83°; C6-C7-C8-O9 -177°; C7-C8-C10-C11 174°; C8-C10-C11-N12 16°; C10-C11-N12-H25 -177°; hydrogen bond N12-H···O9 1.93 Å | 2.2
- 5: C1-C2-C3-C4 -90°; C6-C7-C8-O9 -7°; C7-C8-C10-C11 -169°; C8-C10-C11-N12 -23°; C10-C11-N12-H25 176°; hydrogen bond N12-H···O9 1.93 Å | 2.6

**c1ccc(C[C@@H]2CC[C@@H]([C@H]3CO3)CC2)cc1**

- 1: C3-C4-C5-C6 -106°; C4-C5-C6-C7 -174°; C8-C9-C10-C11 -142°; C5 on C6 equatorial; C10 on C9 equatorial | 0.0
- 2: C3-C4-C5-C6 -75°; C4-C5-C6-C7 -62°; C8-C9-C10-C11 -143°; C5 on C6 equatorial; C10 on C9 equatorial | 0.2
- 3: C3-C4-C5-C6 -89°; C4-C5-C6-C7 62°; C8-C9-C10-C11 -143°; C5 on C6 equatorial; C10 on C9 equatorial | 2.9
- 4: C3-C4-C5-C6 -73°; C4-C5-C6-C7 -63°; C8-C9-C10-C11 -19°; C5 on C6 equatorial; C10 on C9 equatorial | 3.4

**CSNC(=S)N[C@H]1CO1**

- 1: C1-S2-N3-C4 -79°; S2-N3-C4-S5 169°; N3-C4-N6-C7 174°; C4-N6-C7-C8 172° | 0.0
- 2: C1-S2-N3-C4 -78°; S2-N3-C4-S5 167°; N3-C4-N6-C7 173°; C4-N6-C7-C8 162° | 0.2
- 3: C1-S2-N3-C4 83°; S2-N3-C4-S5 -175°; N3-C4-N6-C7 173°; C4-N6-C7-C8 176° | 1.7
- 4: C1-S2-N3-C4 84°; S2-N3-C4-S5 -176°; N3-C4-N6-C7 173°; C4-N6-C7-C8 98° | 1.7
- 5: C1-S2-N3-C4 59°; S2-N3-C4-S5 -150°; N3-C4-N6-C7 20°; C4-N6-C7-C8 180° | 20.3

17
CSNC(=S)N[C@H]1CO1 conformer 1, 0.0 kJ/mol
C -0.7103 -2.5821 -0.8420
S -1.9757 -1.4158 -0.3015
N -1.6080 -0.0564 -1.2215
C -0.6032 0.8475 -0.9609
S -0.1929 1.9699 -2.1081
N -0.0521 0.7310 0.2641
C 1.0662 1.4753 0.6999
C 1.4837 1.4110 2.0918
O 2.2163 0.7201 1.0636
H -0.8307 -2.8130 -1.8967
H -0.8632 -3.4849 -0.2522
H 0.2837 -2.1864 -0.6478
H -1.9955 0.0307 -2.1475
H -0.4048 -0.0077 0.8571
H 1.2468 2.3455 0.0871
H 1.9962 2.2508 2.5414
H 0.9432 0.7645 2.7732

17
CSNC(=S)N[C@H]1CO1 conformer 2, 0.2 kJ/mol
C -2.6097 0.2262 -1.0634
S -1.9718 -1.3657 -0.5047
N -1.4126 -0.9869 1.0366
C -0.2326 -0.3377 1.3253
S 0.0247 0.2537 2.8524
N 0.6335 -0.2729 0.2959
C 1.8448 0.4564 0.3204
C 2.8969 0.1660 -0.6426
O 2.0502 1.3237 -0.7856
H -3.4400 0.5430 -0.4390
H -2.9597 0.0709 -2.0829
H -1.8222 0.9760 -1.0616
H -2.0566 -1.0076 1.8114
H 0.3345 -0.6740 -0.5832
H 2.0600 0.8595 1.2988
H 3.9285 0.3784 -0.3969
H 2.7321 -0.6091 -1.3809

17
CSNC(=S)N[C@H]1CO1 conformer 3, 1.7 kJ/mol
C 2.3813 -1.4749 0.6107
S 0.7644 -1.9336 1.2646
N 0.2360 -0.4758 1.9138
C -0.3756 0.5485 1.2304
S -0.7095 1.9695 2.0131
N -0.6282 0.2825 -0.0700
C -1.3822 1.1381 -0.9066
C -1.5422 0.8125 -2.3154
O -2.6198 0.6246 -1.3807
H 2.7807 -2.3703 0.1363
H 2.2843 -0.6843 -0.1293
H 3.0431 -1.1648 1.4143
H 0.4545 -0.2508 2.8712
H -0.4891 -0.6731 -0.3712
H -1.3997 2.1555 -0.5463
H -1.6903 1.6015 -3.0405
H -1.1077 -0.1052 -2.6944

17
CSNC(=S)N[C@H]1CO1 conformer 4, 1.7 kJ/mol
C 0.1073 2.6100 1.1618
S -1.4912 1.7795 1.0807
N -1.4934 1.1840 -0.4900
C -0.9180 0.0083 -0.9073
S -0.9180 -0.4065 -2.5137
N -0.3677 -0.7428 0.0592
C 0.1428 -2.0498 -0.2008
C 1.5688 -2.2378 -0.4210
O 0.9469 -2.5346 0.8471
H 0.9147 1.9071 0.9725
H 0.1933 2.9942 2.1775
H 0.1458 3.4359 0.4570
H -1.8711 1.7438 -1.2370
H -0.5058 -0.4783 1.0252
H -0.5731 -2.7444 -0.6223
H 1.9122 -3.1035 -0.9696
H 2.2066 -1.3651 -0.4192

**CC/C(O)=C/C(=O)C[C@H]1CO1**

- 1: C1-C2-C3-O4 180°; C2-C3-O4-H17 180°; C3-C5-C6-O7 1°; C5-C6-C8-C9 43°; C6-C8-C9-C10 -151°; hydrogen bond O4-H···O7 1.65 Å | 0.0
- 2: C1-C2-C3-O4 63°; C2-C3-O4-H17 -179°; C3-C5-C6-O7 0°; C5-C6-C8-C9 -180°; C6-C8-C9-C10 94°; hydrogen bond O4-H···O7 1.66 Å | 1.1
- 3: C1-C2-C3-O4 -66°; C2-C3-O4-H17 179°; C3-C5-C6-O7 -1°; C5-C6-C8-C9 178°; C6-C8-C9-C10 93°; hydrogen bond O4-H···O7 1.66 Å | 1.3
- 4: C1-C2-C3-O4 179°; C2-C3-O4-H17 180°; C3-C5-C6-O7 0°; C5-C6-C8-C9 180°; C6-C8-C9-C10 96°; hydrogen bond O4-H···O7 1.66 Å | 1.6
- 5: C1-C2-C3-O4 -66°; C2-C3-O4-H17 180°; C3-C5-C6-O7 -1°; C5-C6-C8-C9 115°; C6-C8-C9-C10 -151°; hydrogen bond O4-H···O7 1.63 Å | 1.9